Computed reaction enthalpies from bond strengths (isolated molecules, 298.15 K, bond dissociation enthalpies in kJ/mol, ±2 kJ/mol):

CON1CCN(F)CC1 + O -> COO + FN1CCNCC1; broken O-N in CON1CCN(F)CC1 230, O-H in O 496; formed O-O in COO 184, N-H in FN1CCNCC1 390; ΔH 726 - 574 = 152 kJ/mol